**Calculated tautomers (gas phase, 298.15 K, machine-learned potential, ±0.5 kcal/mol)**

tautomer A	tautomer B	ΔH (A to B) (kcal/mol)	ΔG (A to B) (kcal/mol)	B at equilibrium (%)
OB(O)C=C(O)Cc1ccc(C(F)(F)F)cc1	OB(O)CC(O)=Cc1ccc(C(F)(F)F)cc1	3.0	2.8	<1
O=C(CB(O)O)Cc1ccc(C(F)(F)F)cc1	OB(O)CC(O)=Cc1ccc(C(F)(F)F)cc1	9.3	9.3	<1
O=C(C[SiH3])CC(F)(F)F	OC(=CC(F)(F)F)C[SiH3]	8.8	8.9	<1
OC(=C[SiH3])CC(F)(F)F	OC(=CC(F)(F)F)C[SiH3]	0.5	0.5	32
O=C(Cc1ccccc1)CC(F)(F)F	OC(=CC(F)(F)F)Cc1ccccc1	7.9	8.0	<1
OC(=Cc1ccccc1)CC(F)(F)F	OC(=CC(F)(F)F)Cc1ccccc1	1.5	1.6	7
O=C(Cc1cccs1)CC(F)F	OC(=CC(F)F)Cc1cccs1	9.4	9.8	<1
OC(=Cc1cccs1)CC(F)F	OC(=CC(F)F)Cc1cccs1	4.1	4.1	<1
O=C(Cc1ccc(Cl)cc1)CC1CC1	OC(=CC1CC1)Cc1ccc(Cl)cc1	8.5	8.8	<1
OC(=Cc1ccc(Cl)cc1)CC1CC1	OC(=CC1CC1)Cc1ccc(Cl)cc1	1.2	1.2	12
OC(C=S)CC1CCC1	OC(=CC1CCC1)CS	-4.1	-4.3	>99
O=C(CS)CC1CCC1	OC(=CC1CCC1)CS	8.9	9.2	<1
OC(=CS)CC1CCC1	OC(=CC1CCC1)CS	3.3	3.2	<1